Reaction enthalpies from bond strengths (computed, gas phase, 298.15 K, bond dissociation enthalpies in kJ/mol, machine-learned potential, ±2 kJ/mol)

COc1ncccc1C + C -> CC + COc1ccccn1: ΔH 25 kJ/mol
  broken: C-C in COc1ncccc1C 443, C-H in C 438
  formed: C-C in CC 377, C-H in COc1ccccn1 479

COc1ncccc1N + Cl -> CCl + Nc1cccnc1O: ΔH -15 kJ/mol
  broken: C-O in COc1ncccc1N 260, Cl-H in Cl 431
  formed: C-Cl in CCl 350, O-H in Nc1cccnc1O 356